Bond dissociation enthalpy by substituent, calculated (isolated molecules, 298.15 K, ±2 kJ/mol)

substituent: molecule, product, bond dissociation enthalpy (kJ/mol)
- fluoro: O=C(CC1CC1)NCF, O=[C]NCF + [CH2]C1CC1, 352.3
- methoxy: COCNC(=O)CC1CC1, COCN[C]=O + [CH2]C1CC1, 353.3
- dimethylamino: CN(C)CNC(=O)CC1CC1, CN(C)CN[C]=O + [CH2]C1CC1, 355.2
- aminomethyl: NCCNC(=O)CC1CC1, NCCN[C]=O + [CH2]C1CC1, 355.7
- cyclopropyl: O=C(CC1CC1)NCC1CC1, O=[C]NCC1CC1 + [CH2]C1CC1, 355.8
- methyl: CCNC(=O)CC1CC1, CCN[C]=O + [CH2]C1CC1, 356.3
- ethyl: CCCNC(=O)CC1CC1, CCCN[C]=O + [CH2]C1CC1, 356.4
- H: CNC(=O)CC1CC1, CN[C]=O + [CH2]C1CC1, 356.4
- phenyl: O=C(CC1CC1)NCc1ccccc1, O=[C]NCc1ccccc1 + [CH2]C1CC1, 356.4
- amino: NCNC(=O)CC1CC1, NCN[C]=O + [CH2]C1CC1, 356.6
- methylthio: CSCNC(=O)CC1CC1, CSCN[C]=O + [CH2]C1CC1, 356.7
- vinyl: C=CCNC(=O)CC1CC1, C=CCN[C]=O + [CH2]C1CC1, 356.8
- tert-butyl: CC(C)(C)CNC(=O)CC1CC1, CC(C)(C)CN[C]=O + [CH2]C1CC1, 356.9
- acetyl: CC(=O)CNC(=O)CC1CC1, CC(=O)CN[C]=O + [CH2]C1CC1, 357.1
- isopropyl: CC(C)CNC(=O)CC1CC1, CC(C)CN[C]=O + [CH2]C1CC1, 357.3
- 4-aminophenyl: Nc1ccc(CNC(=O)CC2CC2)cc1, Nc1ccc(CN[C]=O)cc1 + [CH2]C1CC1, 357.5
- formyl: O=CCNC(=O)CC1CC1, O=[C]NCC=O + [CH2]C1CC1, 357.8
- acetoxy: CC(=O)OCNC(=O)CC1CC1, CC(=O)OCN[C]=O + [CH2]C1CC1, 358.3
- benzyl: O=C(CC1CC1)NCCc1ccccc1, O=[C]NCCc1ccccc1 + [CH2]C1CC1, 358.5
- 2-furyl: O=C(CC1CC1)NCc1ccco1, O=[C]NCc1ccco1 + [CH2]C1CC1, 358.6
- ethynyl: C#CCNC(=O)CC1CC1, C#CCN[C]=O + [CH2]C1CC1, 359.2
- carbamoyl: NC(=O)CNC(=O)CC1CC1, NC(=O)CN[C]=O + [CH2]C1CC1, 360.4
- methoxycarbonyl: COC(=O)CNC(=O)CC1CC1, COC(=O)CN[C]=O + [CH2]C1CC1, 360.8
- carboxy: O=C(O)CNC(=O)CC1CC1, O=[C]NCC(=O)O + [CH2]C1CC1, 361.7
- hydroxymethyl: O=C(CC1CC1)NCCO, O=[C]NCCO + [CH2]C1CC1, 362.1
- acetamido: CC(=O)NCNC(=O)CC1CC1, CC(=O)NCN[C]=O + [CH2]C1CC1, 362.8
- phenoxy: O=C(CC1CC1)NCOc1ccccc1, O=[C]NCOc1ccccc1 + [CH2]C1CC1, 363.1
- mercapto: O=C(CC1CC1)NCS, O=[C]NCS + [CH2]C1CC1, 363.2
- hydroxy: O=C(CC1CC1)NCO, O=[C]NCO + [CH2]C1CC1, 363.6
- chloro: O=C(CC1CC1)NCCl, O=[C]NCCl + [CH2]C1CC1, 364.0
- trifluoromethyl: O=C(CC1CC1)NCC(F)(F)F, O=[C]NCC(F)(F)F + [CH2]C1CC1, 364.3
- cyano: N#CCNC(=O)CC1CC1, N#CCN[C]=O + [CH2]C1CC1, 365.4
- bromo: O=C(CC1CC1)NCBr, O=[C]NCBr + [CH2]C1CC1, 365.4
- methylsulfonyl: CS(=O)(=O)CNC(=O)CC1CC1, CS(=O)(=O)CN[C]=O + [CH2]C1CC1, 368.5
- nitro: O=C(CC1CC1)NC[N+](=O)[O-], O=[C]NC[N+](=O)[O-] + [CH2]C1CC1, 371.3